# Conformers, computed (isolated molecules, atoms numbered as in the SMILES, hydrogens last, ±0.4 kJ/mol)

## CN[C@@H]1CCC[C@H]2CC[C@@H](C(C)(C)C)[C@@H]2CC1

{"conformer": "1", "shape": "C1-N2-C3-C4 -161°; C9-C10-C11-C12 175°", "delta_e_kj_per_mol": 0.00}
{"conformer": "2", "shape": "C1-N2-C3-C4 -71°; C9-C10-C11-C12 -67°", "delta_e_kj_per_mol": 3.23}
{"conformer": "3", "shape": "C1-N2-C3-C4 -62°; C9-C10-C11-C12 -65°", "delta_e_kj_per_mol": 3.96}
{"conformer": "4", "shape": "C1-N2-C3-C4 -64°; C9-C10-C11-C12 54°", "delta_e_kj_per_mol": 4.86}
{"conformer": "5", "shape": "C1-N2-C3-C4 -164°; C9-C10-C11-C12 175°", "delta_e_kj_per_mol": 6.30}

## CO[C@@H]1Cc2nccnc2[C@@H](OC[C@@H]2CCCCN2)C1

{"conformer": "1", "shape": "C1-O2-C3-C4 -72°; C10-C11-O12-C13 -156°; C11-O12-C13-C14 178°; O12-C13-C14-C15 60°; C13 on C14 axial", "delta_e_kj_per_mol": 0.00}
{"conformer": "2", "shape": "C1-O2-C3-C4 -71°; C10-C11-O12-C13 -75°; C11-O12-C13-C14 180°; O12-C13-C14-C15 60°", "delta_e_kj_per_mol": 6.77}
{"conformer": "3", "shape": "C1-O2-C3-C4 -159°; C10-C11-O12-C13 -81°; C11-O12-C13-C14 -90°; O12-C13-C14-C15 -57°; C13 on C14 equatorial", "delta_e_kj_per_mol": 7.27}
{"conformer": "4", "shape": "C1-O2-C3-C4 -71°; C10-C11-O12-C13 -75°; C11-O12-C13-C14 -165°; O12-C13-C14-C15 -178°", "delta_e_kj_per_mol": 8.04}
{"conformer": "5", "shape": "C1-O2-C3-C4 -161°; C10-C11-O12-C13 -130°; C11-O12-C13-C14 77°; O12-C13-C14-C15 177°", "delta_e_kj_per_mol": 10.88}

## CO[C@@H]1Cc2nccnc2[C@@H](OC[C@H]2CCCCN2)C1

{"conformer": "1", "shape": "C1-O2-C3-C4 -69°; C10-C11-O12-C13 -145°; C11-O12-C13-C14 110°; O12-C13-C14-C15 -179°; C13 on C14 equatorial; hydrogen bond N19-H···N9 2.23 Å", "delta_e_kj_per_mol": 0.00}
{"conformer": "2", "shape": "C1-O2-C3-C4 -77°; C10-C11-O12-C13 -94°; C11-O12-C13-C14 178°; O12-C13-C14-C15 177°; C13 on C14 axial", "delta_e_kj_per_mol": 7.11}
{"conformer": "3", "shape": "C1-O2-C3-C4 -173°; C10-C11-O12-C13 -137°; C11-O12-C13-C14 92°; O12-C13-C14-C15 -75°; C13 on C14 equatorial", "delta_e_kj_per_mol": 10.81}
{"conformer": "4", "shape": "C1-O2-C3-C4 -67°; C10-C11-O12-C13 -76°; C11-O12-C13-C14 -45°; O12-C13-C14-C15 -174°; C13 on C14 equatorial", "delta_e_kj_per_mol": 14.57}
{"conformer": "5", "shape": "C1-O2-C3-C4 -173°; C10-C11-O12-C13 -92°; C11-O12-C13-C14 176°; O12-C13-C14-C15 171°; C13 on C14 equatorial", "delta_e_kj_per_mol": 17.07}